Isomers of C8H13FO, computed (gas phase, 298.15 K, machine-learned potential, ±1.9 kJ/mol):

isomer: enthalpy above the lowest of these (kJ/mol)
- C=C(CC)CO/C=C/CF: 192.4
- O/C(=C\CF)CC1CCC1: 164.5
- CC(=O)C[C@H]1CC[C@@H]1CF: 107.9
- OC[C@H]1C=CCC[C@@H]1CF: 89.2
- CC(=O)[C@H]1CC[C@@H](CF)C1: 33.7
- CC[C@H]1CCC(=O)[C@H](F)C1: 24.5
- CC(=O)[C@@H]1CC[C@@H](F)CC1: 2.3
- CC(=O)[C@H]1CCC[C@H](F)C1: 0.0